# Computed reaction thermochemistry (gas phase, 298.15 K, ±1.7 to 4 kJ/mol)

| reaction | reaction enthalpy (kJ/mol) | Gibbs energy of reaction (kJ/mol) | log10 K |
| --- | --- | --- | --- |
| C=C(C)CC(=N)[N+](=O)[O-] + 3 hydrogen, [H][H] = C=C(C)CC(=N)N + 2 water, O | -493 | -479 | 83.9 |
| C=C(C)CC(=N)[N+](=O)[O-] + water, O = CC(C)(O)CC(=N)[N+](=O)[O-] | -63 | -13 | 2.2 |
| C=C(C)CC(=N)[N+](=O)[O-] + hydrogen bromide, Br = CC(C)(Br)CC(=N)[N+](=O)[O-] | -75 | -27 | 4.7 |
| C=C(C)CC(=N)[N+](=O)[O-] + hydrogen chloride, Cl = CC(CCl)CC(=N)[N+](=O)[O-] | -60 | -13 | 2.3 |
| C=CC(=N)CCl + methane, C = C=CC=N + chloroethane, CCCl | 20 | 11 | -1.9 |
| C=CC(=N)CCl + chlorine, ClCl = C=CC(=N)C(Cl)Cl + hydrogen chloride, Cl | -101 | -100 | 17.6 |
| C=CC(=N)CCl + hydrogen, [H][H] = CCC(=N)CCl | -119 | -86 | 15.0 |
| C=CC(=N)CCl + water, O = CC(O)C(=N)CCl | -52 | -5 | 0.9 |
| C=CC(=N)COC(C)=O + hydrogen chloride, Cl = CC(=O)OCC(=N)CCCl | -55 | -10 | 1.8 |
| C=CC(=N)COC(C)=O + hydrogen bromide, Br = CC(=O)OCC(=N)C(C)Br | -69 | -23 | 4.0 |
| C=CC(=N)COC(C)=O + hydrogen, [H][H] = CCC(=N)COC(C)=O | -122 | -88 | 15.3 |
| C=CC(=N)COC(C)=O + hydrogen chloride, Cl = CC(=O)OCC(=N)C(C)Cl | -61 | -15 | 2.6 |
| C=CC(=N)Cc1ccc(C(F)(F)F)cc1 + nitric acid, O[N+](=O)[O-] = C=CC(=N)Cc1ccc(C(F)(F)F)c([N+](=O)[O-])c1 + water, O | -92 | -84 | 14.8 |
| C=CC(=N)Cc1ccc(C(F)(F)F)cc1 + hydrogen bromide, Br = N=C(CCBr)Cc1ccc(C(F)(F)F)cc1 | -62 | -17 | 3.1 |
| C=CC(=N)Cc1ccc(C(F)(F)F)cc1 + hydrogen chloride, Cl = CC(Cl)C(=N)Cc1ccc(C(F)(F)F)cc1 | -59 | -14 | 2.5 |
| C=CC(=N)Cc1ccc(C(F)(F)F)cc1 + 1,3-butadiene, C=CC=C = N=C(Cc1ccc(C(F)(F)F)cc1)C1CC=CCC1 | -157 | -94 | 16.4 |
| C=CC(C)=N + 1,3-butadiene, C=CC=C = CC(=N)C1CC=CCC1 | -155 | -95 | 16.7 |
| C=CC(C)=N + hydrogen, [H][H] = CCC(C)=N | -120 | -86 | 15.1 |
| C=CC(C)=N + hydrogen chloride, Cl = CC(=N)C(C)Cl | -58 | -16 | 2.7 |
| C=CC(C)=N + chlorine, ClCl = C=CC(=N)CCl + hydrogen chloride, Cl | -110 | -108 | 19.0 |
| C=CCC(=N)OC + methane, C = propene, C=CC + COC(C)=N | 9 | 0 | -0.0 |
| C=CCC(=N)OC + hydrogen bromide, Br = COC(=N)CC(C)Br | -79 | -34 | 5.9 |
| C=CCC(=N)OC + bromine, BrBr = COC(=N)CC(Br)CBr | -118 | -68 | 11.9 |
| C=CCC(=N)OC + hydrogen chloride, Cl = COC(=N)CCCCl | -64 | -18 | 3.1 |
| C=CCC(C)=N + hydrogen chloride, Cl = CC(=N)CC(C)Cl | -77 | -31 | 5.4 |
| C=CCC(C)=N + bromine, BrBr = CC(=N)CC(Br)CBr | -127 | -77 | 13.5 |
| C=CCC(C)=N + hydrogen chloride, Cl = CC(=N)CCCCl | -69 | -23 | 4.1 |
| C=CCC(C)=N + 1,3-butadiene, C=CC=C = CC(=N)CC1CC=CCC1 | -166 | -103 | 18.1 |
| C=CCCC(=N)Cc1ccccc1 + hydrogen chloride, Cl = N=C(CCCCCl)Cc1ccccc1 | -66 | -20 | 3.6 |
| C=CCCC(=N)Cc1ccccc1 + chlorine, ClCl = C=CC(Cl)CC(=N)Cc1ccccc1 + hydrogen chloride, Cl | -128 | -128 | 22.3 |
| C=CCCC(=N)Cc1ccccc1 + chlorine, ClCl = C=CCCC(=N)C(Cl)c1ccccc1 + hydrogen chloride, Cl | -119 | -120 | 20.9 |
| C=CCCC(=N)Cc1ccccc1 + hydrogen bromide, Br = N=C(CCCCBr)Cc1ccccc1 | -74 | -27 | 4.7 |
| CC#CC(=N)CC(F)F + chlorine, ClCl = CC#CC(=N)C(Cl)C(F)F + hydrogen chloride, Cl | -106 | -103 | 18.0 |
| CC#CC(=N)CC(F)F + methane, C = C#CC(=N)CC(F)F + ethane, CC | 35 | 36 | -6.3 |
| CC#CC(=N)CC(F)F + hydrogen, [H][H] = CC=CC(=N)CC(F)F | -174 | -132 | 23.1 |
| CC#CC(=N)CC(F)F + methane, C = CC#CC=N + CCC(F)F | 26 | 17 | -3.1 |
| CC#CC(C)=N + chlorine, ClCl = CC(=N)C#CCCl + hydrogen chloride, Cl | -97 | -94 | 16.5 |
| CC#CC(C)=N + hydrogen, [H][H] = CC=CC(C)=N | -172 | -130 | 22.7 |
| CC#CC(C)=N + methane, C = propyne, C#CC + CC(C)=N | 22 | 21 | -3.7 |
| CC#CC(C)=N + hydrogen, [H][H] = CC#CC(C)N | -79 | -43 | 7.5 |
| CC#CCC(=N)C#N + hydrogen, [H][H] = CC#CCC(N)C#N | -108 | -71 | 12.4 |
| CC#CCC(=N)C#N + chlorine, ClCl = CC#CC(Cl)C(=N)C#N + hydrogen chloride, Cl | -102 | -100 | 17.5 |
| CC#CCC(=N)C#N + methane, C = propyne, C#CC + CCC(=N)C#N | 15 | 14 | -2.5 |
| CC#CCC(=N)C#N + water, O = CC#CCC(=N)C(N)=O | -111 | -63 | 11.0 |
| CC#CCC(=N)CCl + hydrogen, [H][H] = CC=CCC(=N)CCl | -164 | -123 | 21.6 |
| CC#CCC(=N)CCl + water, O = CC#CCC(=N)CO + hydrogen chloride, Cl | 15 | 18 | -3.2 |
| CC#CCC(=N)CCl + methane, C = propyne, C#CC + CCC(=N)CCl | 25 | 23 | -4.0 |
| CC#CCC(=N)CCl + methane, C = CC#CCC(C)=N + chloromethane, CCl | 14 | 8 | -1.4 |